**Computed tautomers (gas phase, 298.15 K, ±0.018 eV)**

{"tautomer_a": "CCCNC(=O)C(N)O", "tautomer_b": "CCCN=C(O)C(N)O", "delta_h_a_to_b_ev": 0.571, "delta_g_a_to_b_ev": 0.588, "b_at_equilibrium": "<1"}
{"tautomer_a": "CCCNC(=O)C(N)O", "tautomer_b": "CCCNC(O)C(N)=O", "delta_h_a_to_b_ev": 0.096, "delta_g_a_to_b_ev": 0.090, "b_at_equilibrium": 3}
{"tautomer_a": "CCCNC(=O)C(N)O", "tautomer_b": "CCCNC(O)=C(N)O", "delta_h_a_to_b_ev": 1.318, "delta_g_a_to_b_ev": 1.295, "b_at_equilibrium": "<1"}
{"tautomer_a": "CCCNC(=O)C(N)O", "tautomer_b": "CCCNC(O)C(=N)O", "delta_h_a_to_b_ev": 0.642, "delta_g_a_to_b_ev": 0.653, "b_at_equilibrium": "<1"}
{"tautomer_a": "CCCNC(=O)C(N)S", "tautomer_b": "CCCNC(O)=C(N)S", "delta_h_a_to_b_ev": 0.809, "delta_g_a_to_b_ev": 0.831, "b_at_equilibrium": "<1"}
{"tautomer_a": "CCCNC(=O)C(N)S", "tautomer_b": "CCCN=C(O)C(N)S", "delta_h_a_to_b_ev": 0.692, "delta_g_a_to_b_ev": 0.696, "b_at_equilibrium": "<1"}
{"tautomer_a": "CCCNC(=O)C(N)S", "tautomer_b": "CCCNC(O)C(N)=S", "delta_h_a_to_b_ev": 0.358, "delta_g_a_to_b_ev": 0.382, "b_at_equilibrium": "<1"}
{"tautomer_a": "CCCNC(=O)C(N)S", "tautomer_b": "CCCNC(O)C(=N)S", "delta_h_a_to_b_ev": 0.760, "delta_g_a_to_b_ev": 0.794, "b_at_equilibrium": "<1"}
{"tautomer_a": "CCCNC(=O)C(N)S(C)(=O)=O", "tautomer_b": "CCCN=C(O)C(N)S(C)(=O)=O", "delta_h_a_to_b_ev": 0.584, "delta_g_a_to_b_ev": 0.573, "b_at_equilibrium": "<1"}
{"tautomer_a": "CCCNC(=O)C(N)S(C)(=O)=O", "tautomer_b": "CCCNC(O)C(=N)S(C)(=O)=O", "delta_h_a_to_b_ev": 1.221, "delta_g_a_to_b_ev": 1.192, "b_at_equilibrium": "<1"}
{"tautomer_a": "CCCNC(=O)C(N)S(C)(=O)=O", "tautomer_b": "CCCNC(O)=C(N)S(C)(=O)=O", "delta_h_a_to_b_ev": 0.657, "delta_g_a_to_b_ev": 0.660, "b_at_equilibrium": "<1"}